# Conformers, calculated (gas phase, atoms numbered as in the SMILES, hydrogens last, machine-learned potential, ±0.4 kJ/mol)

## COC/C(=N/CS(C)(=O)=O)OC

conformer: shape | ΔE (kJ/mol)
- 1: C1-O2-C3-C4 65°; O2-C3-C4-N5 -116°; C4-N5-C6-S7 -102°; N5-C6-S7-C8 -61°; C3-C4-O11-C12 11° | 0.0
- 2: C1-O2-C3-C4 67°; O2-C3-C4-N5 -128°; C4-N5-C6-S7 88°; N5-C6-S7-C8 63°; C3-C4-O11-C12 33° | 1.0
- 3: C1-O2-C3-C4 -180°; O2-C3-C4-N5 126°; C4-N5-C6-S7 -89°; N5-C6-S7-C8 -63°; C3-C4-O11-C12 -30° | 5.8
- 4: C1-O2-C3-C4 179°; O2-C3-C4-N5 -117°; C4-N5-C6-S7 148°; N5-C6-S7-C8 56°; C3-C4-O11-C12 13° | 9.5

## COC/C(=N\CS(C)(=O)=O)OC

- 1: C1-O2-C3-C4 -67°; O2-C3-C4-N5 -58°; C4-N5-C6-S7 -94°; N5-C6-S7-C8 -58°; C3-C4-O11-C12 178° | 0.0
- 2: C1-O2-C3-C4 177°; O2-C3-C4-N5 -60°; C4-N5-C6-S7 -95°; N5-C6-S7-C8 -57°; C3-C4-O11-C12 178° | 0.9
- 3: C1-O2-C3-C4 68°; O2-C3-C4-N5 54°; C4-N5-C6-S7 -119°; N5-C6-S7-C8 -59°; C3-C4-O11-C12 -179° | 1.9
- 4: C1-O2-C3-C4 165°; O2-C3-C4-N5 -36°; C4-N5-C6-S7 -84°; N5-C6-S7-C8 -57°; C3-C4-O11-C12 175° | 2.0
- 5: C1-O2-C3-C4 -71°; O2-C3-C4-N5 155°; C4-N5-C6-S7 -93°; N5-C6-S7-C8 -57°; C3-C4-O11-C12 -179° | 7.6

## COC/C(=N\C[N+](=O)[O-])OC

- 1: C1-O2-C3-C4 -161°; O2-C3-C4-N5 27°; C4-N5-C6-N7 56°; N5-C6-N7-O8 9°; C3-C4-O10-C11 -175° | 0.0
- 2: C1-O2-C3-C4 73°; O2-C3-C4-N5 52°; C4-N5-C6-N7 -99°; N5-C6-N7-O8 10°; C3-C4-O10-C11 -179° | 3.2
- 3: C1-O2-C3-C4 -67°; O2-C3-C4-N5 -56°; C4-N5-C6-N7 -90°; N5-C6-N7-O8 38°; C3-C4-O10-C11 177° | 4.1
- 4: C1-O2-C3-C4 179°; O2-C3-C4-N5 -60°; C4-N5-C6-N7 -90°; N5-C6-N7-O8 -146°; C3-C4-O10-C11 178° | 6.3

## COC/C(=N/Cc1ccncc1)OC

- 1: C1-O2-C3-C4 68°; O2-C3-C4-N5 -116°; C4-N5-C6-C7 175°; N5-C6-C7-C8 177°; C3-C4-O13-C14 13° | 0.0
- 2: C1-O2-C3-C4 -67°; O2-C3-C4-N5 115°; C4-N5-C6-C7 -179°; N5-C6-C7-C8 -6°; C3-C4-O13-C14 -13° | 0.0
- 3: C1-O2-C3-C4 65°; O2-C3-C4-N5 -115°; C4-N5-C6-C7 -84°; N5-C6-C7-C8 -67°; C3-C4-O13-C14 16° | 0.7
- 4: C1-O2-C3-C4 68°; O2-C3-C4-N5 -117°; C4-N5-C6-C7 78°; N5-C6-C7-C8 59°; C3-C4-O13-C14 17° | 2.9